## Interaction energies of CO[P@@H]C and CC=O (acetaldehyde), O···C (calculated, gas phase, molecules kept rigid in the shapes that they have in contact, zero with the same shapes far apart, ±0.4 kJ/mol)

distance (Å)  interaction energy (kJ/mol)
2.45          -7
2.65          -15
2.85          -17
3.05          -16
3.25          -14
3.55          -10
3.85          -8
4.35          -5
4.85          -3
5.85          -1
6.85          -1
8.85          0